Enthalpies of isomers of C12H21NOS, computed (gas phase, 298.15 K, ±0.2 kcal/mol)

{"isomer": "C1CC(NC[C@]23CCCC[C@H]2OCS3)C1", "relative_enthalpy_kcal_per_mol": 0.0}
{"isomer": "C1CC(NC[C@]23CCCC[C@@H]2OCS3)C1", "relative_enthalpy_kcal_per_mol": 2.5}